Computed electron affinities of radicals (isolated molecules, 298.15 K, ±0.5 kcal/mol)

{"radical": "CCCC(=O)CC[NH]", "anion": "CCCC(=O)CC[NH-]", "electron_affinity_kcal_per_mol": 26.8}
{"radical": "CC[CH]C(=O)CCN", "anion": "CC[CH-]C(=O)CCN", "electron_affinity_kcal_per_mol": 43.0}
{"radical": "CCCC(=O)[CH]CN", "anion": "CCCC(=O)[CH-]CN", "electron_affinity_kcal_per_mol": 44.8}